Tautomers (calculated, isolated molecules, 298.15 K, ±3 kJ/mol)

| tautomer A | tautomer B | ΔH (A to B) (kJ/mol) | ΔG (A to B) (kJ/mol) | B at equilibrium (%) |
| --- | --- | --- | --- | --- |
| COC(=O)c1ccc2ccc(C(N)=O)cc2n1 | COC(=O)c1ccc2ccc(C(=N)O)cc2n1 | 50 | 51 | <1 |
| COC(=O)c1ccc2ccc(C)nc2c1 | C=C1C=Cc2ccc(C(=O)OC)cc2N1 | 62 | 64 | <1 |